Enthalpies of homolysis (calculated, isolated molecules, 298.15 K, from a machine-learned potential, ±2 kJ/mol):

CSc1ccnc(OC(C)=O)n1

{"bond": "C-H", "radicals_formed": "CSc1[c]cnc(OC(C)=O)n1 + [H]", "enthalpy_of_homolysis_kj_per_mol": 485}
{"bond": "C-H", "radicals_formed": "CSc1c[c]nc(OC(C)=O)n1 + [H]", "enthalpy_of_homolysis_kj_per_mol": 453}
{"bond": "C-O", "radicals_formed": "CSc1ccn[c]n1 + CC([O])=O", "enthalpy_of_homolysis_kj_per_mol": 422}
{"bond": "C-H", "radicals_formed": "[CH2]C(=O)Oc1nccc(SC)n1 + [H]", "enthalpy_of_homolysis_kj_per_mol": 413}
{"bond": "C-H", "radicals_formed": "[CH2]Sc1ccnc(OC(C)=O)n1 + [H]", "enthalpy_of_homolysis_kj_per_mol": 400}
{"bond": "C-C", "radicals_formed": "CSc1ccnc(O[C]=O)n1 + [CH3]", "enthalpy_of_homolysis_kj_per_mol": 389}
{"bond": "C-S", "radicals_formed": "C[S] + CC(=O)Oc1n[c]ccn1", "enthalpy_of_homolysis_kj_per_mol": 361}
{"bond": "C-O", "radicals_formed": "CSc1ccnc([O])n1 + C[C]=O", "enthalpy_of_homolysis_kj_per_mol": 356}
{"bond": "C-S", "radicals_formed": "[CH3] + CC(=O)Oc1nccc([S])n1", "enthalpy_of_homolysis_kj_per_mol": 326}

CSc1ccnc(S(C)(=O)=O)n1

{"bond": "C-H", "radicals_formed": "CSc1[c]cnc(S(C)(=O)=O)n1 + [H]", "enthalpy_of_homolysis_kj_per_mol": 482}
{"bond": "C-H", "radicals_formed": "CSc1c[c]nc(S(C)(=O)=O)n1 + [H]", "enthalpy_of_homolysis_kj_per_mol": 455}
{"bond": "C-H", "radicals_formed": "[CH2]S(=O)(=O)c1nccc(SC)n1 + [H]", "enthalpy_of_homolysis_kj_per_mol": 439}
{"bond": "C-H", "radicals_formed": "[CH2]Sc1ccnc(S(C)(=O)=O)n1 + [H]", "enthalpy_of_homolysis_kj_per_mol": 402}
{"bond": "C-S", "radicals_formed": "C[S] + CS(=O)(=O)c1n[c]ccn1", "enthalpy_of_homolysis_kj_per_mol": 368}
{"bond": "C-S", "radicals_formed": "[CH3] + CS(=O)(=O)c1nccc([S])n1", "enthalpy_of_homolysis_kj_per_mol": 333}
{"bond": "C-S", "radicals_formed": "CSc1ccn[c]n1 + C[S](=O)=O", "enthalpy_of_homolysis_kj_per_mol": 313}
{"bond": "C-S", "radicals_formed": "CSc1ccnc([S](=O)=O)n1 + [CH3]", "enthalpy_of_homolysis_kj_per_mol": 311}

CSc1ccnc(SC)n1

{"bond": "C-H", "radicals_formed": "CSc1[c]cnc(SC)n1 + [H]", "enthalpy_of_homolysis_kj_per_mol": 483}
{"bond": "C-H", "radicals_formed": "CSc1c[c]nc(SC)n1 + [H]", "enthalpy_of_homolysis_kj_per_mol": 449}
{"bond": "C-H", "radicals_formed": "[CH2]Sc1ccnc(SC)n1 + [H]", "enthalpy_of_homolysis_kj_per_mol": 399}
{"bond": "C-H", "radicals_formed": "[CH2]Sc1nccc(SC)n1 + [H]", "enthalpy_of_homolysis_kj_per_mol": 398}
{"bond": "C-S", "radicals_formed": "CSc1ccn[c]n1 + C[S]", "enthalpy_of_homolysis_kj_per_mol": 363}
{"bond": "C-S", "radicals_formed": "C[S] + CSc1n[c]ccn1", "enthalpy_of_homolysis_kj_per_mol": 358}
{"bond": "C-S", "radicals_formed": "CSc1ccnc([S])n1 + [CH3]", "enthalpy_of_homolysis_kj_per_mol": 324}
{"bond": "C-S", "radicals_formed": "[CH3] + CSc1nccc([S])n1", "enthalpy_of_homolysis_kj_per_mol": 323}

CSc1nccc(C#N)n1

{"bond": "C-C", "radicals_formed": "CSc1n[c]ccn1 + [C]#N", "enthalpy_of_homolysis_kj_per_mol": 517}
{"bond": "C-H", "radicals_formed": "CSc1nc[c]c(C#N)n1 + [H]", "enthalpy_of_homolysis_kj_per_mol": 488}
{"bond": "C-H", "radicals_formed": "CSc1n[c]cc(C#N)n1 + [H]", "enthalpy_of_homolysis_kj_per_mol": 449}
{"bond": "C-H", "radicals_formed": "[CH2]Sc1nccc(C#N)n1 + [H]", "enthalpy_of_homolysis_kj_per_mol": 400}
{"bond": "C-S", "radicals_formed": "C[S] + N#Cc1ccn[c]n1", "enthalpy_of_homolysis_kj_per_mol": 368}
{"bond": "C-S", "radicals_formed": "[CH3] + N#Cc1ccnc([S])n1", "enthalpy_of_homolysis_kj_per_mol": 328}